Conformers, computed (isolated molecules, atoms numbered as in the SMILES, hydrogens last, ±0.004 eV):

FC(F)(F)Oc1ccnc(S)c1:

| conformer | shape | ΔE (eV) |
| --- | --- | --- |
| 1 | F1-C2-O5-C6 -61°; C2-O5-C6-C7 180°; N9-C10-S11-H15 -1° | 0.000 |
| 2 | F1-C2-O5-C6 -61°; C2-O5-C6-C7 0°; N9-C10-S11-H15 1° | 0.001 |
| 3 | F1-C2-O5-C6 -62°; C2-O5-C6-C7 -177°; N9-C10-S11-H15 -180° | 0.043 |
| 4 | F1-C2-O5-C6 61°; C2-O5-C6-C7 0°; N9-C10-S11-H15 -180° | 0.043 |

C#C[C@H]1CCN(c2ccccc2)C(=O)C1:

| conformer | shape | ΔE (eV) |
| --- | --- | --- |
| 1 | C5-N6-C7-C8 33° | 0.000 |
| 2 | C5-N6-C7-C8 -144° | 0.000 |
| 3 | C5-N6-C7-C8 144° | 0.003 |
| 4 | C5-N6-C7-C8 -66° | 0.010 |
| 5 | C5-N6-C7-C8 -109° | 0.018 |

C=C[C@H](Br)S/C=C\Br:

| conformer | shape | ΔE (eV) |
| --- | --- | --- |
| 1 | C1-C2-C3-Br4 -117°; C2-C3-S5-C6 -178°; C3-S5-C6-C7 173° | 0.000 |
| 2 | C1-C2-C3-Br4 5°; C2-C3-S5-C6 59°; C3-S5-C6-C7 -178° | 0.006 |
| 3 | C1-C2-C3-Br4 -114°; C2-C3-S5-C6 62°; C3-S5-C6-C7 -162° | 0.018 |
| 4 | C1-C2-C3-Br4 -121°; C2-C3-S5-C6 -63°; C3-S5-C6-C7 -173° | 0.020 |
| 5 | C1-C2-C3-Br4 122°; C2-C3-S5-C6 -172°; C3-S5-C6-C7 176° | 0.035 |

CCBC#N:

| conformer | shape | ΔE (eV) |
| --- | --- | --- |
| 1 | C1-C2-B3-C4 0° | 0.000 |
| 2 | C1-C2-B3-C4 -9° | 0.000 |
| 3 | C1-C2-B3-C4 -167° | 0.017 |